One bond to hydrogen stretched or pressed, calculated positions (Å) and forces (eV/Å, ±0.009). Atoms in the order of the SMILES, hydrogens last

| molecule | bond | relaxed length (Å) | length (Å) | force on H, away from its neighbour (eV/Å) | energy above the relaxed shape (eV) |
| --- | --- | --- | --- | --- | --- |
| C#C[C@H]1C=C1Oc1ccccc1 | C4–H15 | 1.072 | 1.180 | -2.942 | 0.176 |
| C=C[C@H](Br)OC/C=C/CCl | C8–H18 | 1.085 | 1.302 | -4.104 | 0.543 |
| CN(/C=C/CC(=O)O)CC#N | C3–H15 | 1.085 | 0.954 | 6.569 | 0.376 |
| CC(C)[C@H](Br)C[C@@H]1CO1 | C3–H16 | 1.089 | 1.416 | -4.479 | 0.993 |

**C#C[C@H]1C=C1Oc1ccccc1**

{"atoms": ["C", "C", "C", "C", "C", "O", "C", "C", "C", "C", "C", "C", "H", "H", "H", "H", "H", "H", "H", "H"],
 "positions": [[1.635, 4.469, 0.253], [1.018, 3.684, -0.424], [0.279, 2.742, -1.243], [0.929, 1.416, -1.667], [0.016, 1.371, -0.753], [-0.752, 0.772, 0.145], [-0.634, -0.596, 0.333], [0.246, -1.402, -0.373], [0.268, -2.768, -0.096], [-0.569, -3.312, 0.867], [-1.445, -2.484, 1.564], [-1.48, -1.124, 1.301], [2.18, 5.155, 0.851], [-0.436, 3.206, -1.915], [1.764, 0.947, -2.357], [0.901, -0.988, -1.122], [0.952, -3.403, -0.642], [-0.544, -4.372, 1.072], [-2.101, -2.897, 2.316], [-2.149, -0.459, 1.828]],
 "forces": [[-0.03, -0.041, -0.03], [0.013, 0.037, 0.022], [0.055, 0.013, -0.026], [2.028, -1.096, -1.69], [0.055, -0.099, -0.03], [-0.03, 0.009, 0.031], [-0.001, -0.025, 0.002], [0.007, -0.016, -0.01], [0.009, 0.025, 0.0], [0.006, -0.027, -0.015], [-0.001, 0.03, 0.0], [-0.005, 0.02, -0.001], [0.007, 0.012, 0.008], [-0.013, 0.015, -0.007], [-2.086, 1.153, 1.725], [-0.002, 0.007, -0.001], [-0.007, 0.003, 0.003], [0.003, -0.002, 0.005], [-0.008, -0.006, 0.009], [0.001, -0.011, 0.001]]}

**C=C[C@H](Br)OC/C=C/CCl**

{"atoms": ["C", "C", "C", "Br", "O", "C", "C", "C", "C", "Cl", "H", "H", "H", "H", "H", "H", "H", "H", "H", "H"],
 "positions": [[0.873, -3.387, 0.742], [0.724, -2.652, -0.356], [0.8, -1.17, -0.369], [2.286, -0.672, -1.644], [1.037, -0.666, 0.878], [0.954, 0.759, 0.977], [-0.425, 1.262, 0.699], [-0.715, 2.037, -0.346], [-2.086, 2.536, -0.631], [-2.68, 1.85, -2.181], [1.07, -2.929, 1.699], [0.803, -4.464, 0.694], [0.535, -3.107, -1.319], [-0.053, -0.705, -0.862], [1.675, 1.21, 0.293], [1.253, 0.976, 2.0], [-1.211, 0.949, 1.379], [0.222, 2.377, -1.183], [-2.79, 2.238, 0.14], [-2.113, 3.615, -0.753]],
 "forces": [[-0.004, -0.043, 0.014], [0.01, 0.02, -0.019], [-0.007, 0.019, -0.013], [-0.006, -0.003, 0.004], [0.002, -0.017, 0.013], [0.001, -0.007, 0.05], [0.264, 0.067, -0.205], [2.585, 0.954, -2.303], [0.13, 0.093, -0.199], [-0.005, 0.01, 0.024], [0.004, 0.001, 0.001], [-0.002, 0.023, 0.001], [-0.005, -0.002, 0.002], [0.008, 0.001, 0.003], [-0.017, 0.016, -0.012], [-0.002, -0.008, 0.002], [-0.031, 0.02, -0.028], [-2.95, -1.09, 2.637], [0.025, -0.032, 0.022], [0.002, -0.02, 0.003]]}

**CN(/C=C/CC(=O)O)CC#N**

{"atoms": ["C", "N", "C", "C", "C", "C", "O", "O", "C", "C", "N", "H", "H", "H", "H", "H", "H", "H", "H", "H", "H"],
 "positions": [[1.854, 1.037, -0.834], [1.061, -0.104, -1.246], [-0.026, -0.431, -0.433], [-0.326, 0.114, 0.751], [-1.459, -0.387, 1.583], [-1.021, -0.837, 2.953], [0.07, -0.687, 3.434], [-2.036, -1.428, 3.619], [0.773, -0.139, -2.662], [-0.084, 0.984, -3.109], [-0.748, 1.882, -3.408], [2.691, 1.149, -1.52], [2.246, 0.857, 0.163], [1.273, 1.967, -0.826], [-0.56, -1.141, -0.782], [0.266, 0.918, 1.16], [-2.209, 0.393, 1.744], [-1.98, -1.214, 1.102], [-1.688, -1.662, 4.49], [0.27, -1.073, -2.908], [1.704, -0.101, -3.224]],
 "forces": [[-0.001, -0.011, -0.034], [0.11, 0.126, 0.055], [3.501, 4.686, 2.355], [0.113, 0.093, -0.011], [0.015, -0.01, -0.017], [0.031, 0.014, 0.01], [-0.035, -0.007, -0.007], [0.007, -0.009, 0.028], [-0.005, 0.001, 0.017], [-0.033, 0.043, -0.027], [0.031, -0.035, 0.017], [0.0, 0.007, 0.0], [-0.004, 0.0, 0.009], [0.007, -0.004, 0.003], [-3.684, -4.879, -2.402], [-0.004, 0.013, 0.032], [-0.016, 0.002, 0.004], [-0.013, -0.011, 0.002], [-0.007, 0.004, -0.024], [-0.013, -0.014, -0.01], [-0.001, -0.009, -0.001]]}

**CC(C)[C@H](Br)C[C@@H]1CO1**

{"atoms": ["C", "C", "C", "C", "Br", "C", "C", "C", "O", "H", "H", "H", "H", "H", "H", "H", "H", "H", "H", "H", "H", "H"],
 "positions": [[-1.769, 0.735, 1.327], [-0.36, 1.13, 0.904], [-0.217, 2.643, 0.823], [0.113, 0.44, -0.371], [-0.955, 1.007, -1.928], [0.096, -1.077, -0.3], [0.857, -1.717, -1.422], [1.692, -2.892, -1.196], [2.281, -1.595, -1.334], [-2.035, 1.247, 2.251], [-2.491, 1.022, 0.563], [-1.862, -0.336, 1.501], [0.341, 0.767, 1.667], [-0.934, 3.059, 0.116], [0.783, 2.931, 0.498], [-0.458, 3.226, 2.091], [1.116, 0.783, -0.619], [-0.932, -1.443, -0.293], [0.565, -1.371, 0.644], [0.469, -1.55, -2.42], [1.749, -3.312, -0.198], [1.895, -3.573, -2.012]],
 "forces": [[-0.02, -0.026, 0.011], [-0.082, 0.098, 0.352], [-0.589, 1.379, 3.21], [0.026, 0.086, -0.063], [-0.008, 0.02, -0.005], [-0.016, -0.03, 0.056], [0.003, 0.016, -0.017], [0.005, -0.023, 0.023], [-0.001, 0.006, 0.004], [0.024, 0.0, -0.017], [-0.001, 0.005, -0.004], [0.005, -0.002, -0.017], [-0.01, 0.003, -0.009], [-0.089, 0.142, 0.258], [-0.019, 0.12, 0.275], [0.763, -1.811, -4.025], [0.006, -0.013, -0.006], [0.014, 0.006, -0.003], [-0.003, 0.007, -0.007], [-0.006, -0.002, -0.001], [0.003, 0.009, -0.026], [-0.002, 0.011, 0.007]]}